Effects of one substituent (calculated, isolated molecules, 298.15 K, ±0.02 eV)

**Bond dissociation enthalpy**

substituent: molecule, product, bond dissociation enthalpy (eV)
- H: CC(=O)Nc1cccc(Cl)c1, CC(=O)[N]c1cccc(Cl)c1 + [H], 4.209
- hydroxymethyl: O=C(CCO)Nc1cccc(Cl)c1, O=C(CCO)[N]c1cccc(Cl)c1 + [H], 4.221
- nitro: O=C(C[N+](=O)[O-])Nc1cccc(Cl)c1, O=C(C[N+](=O)[O-])[N]c1cccc(Cl)c1 + [H], 4.251
- cyano: N#CCC(=O)Nc1cccc(Cl)c1, N#CCC(=O)[N]c1cccc(Cl)c1 + [H], 4.282
- acetamido: CC(=O)NCC(=O)Nc1cccc(Cl)c1, CC(=O)NCC(=O)[N]c1cccc(Cl)c1 + [H], 4.307
- trifluoromethyl: O=C(CC(F)(F)F)Nc1cccc(Cl)c1, O=C(CC(F)(F)F)[N]c1cccc(Cl)c1 + [H], 4.339
- bromo: O=C(CBr)Nc1cccc(Cl)c1, O=C(CBr)[N]c1cccc(Cl)c1 + [H], 4.356
- methoxycarbonyl: COC(=O)CC(=O)Nc1cccc(Cl)c1, COC(=O)CC(=O)[N]c1cccc(Cl)c1 + [H], 4.359

- phenyl: NCOc1cccc(-c2ccccc2)c1, N[CH]Oc1cccc(-c2ccccc2)c1 + [H], 4.136
- trifluoromethyl: NCOc1cccc(C(F)(F)F)c1, N[CH]Oc1cccc(C(F)(F)F)c1 + [H], 4.138
- ethynyl: C#Cc1cccc(OCN)c1, C#Cc1cccc(O[CH]N)c1 + [H], 4.141
- methylthio: CSc1cccc(OCN)c1, CSc1cccc(O[CH]N)c1 + [H], 4.142
- benzyl: NCOc1cccc(Cc2ccccc2)c1, N[CH]Oc1cccc(Cc2ccccc2)c1 + [H], 4.152
- acetoxy: CC(=O)Oc1cccc(OCN)c1, CC(=O)Oc1cccc(O[CH]N)c1 + [H], 4.166
- acetamido: CC(=O)Nc1cccc(OCN)c1, CC(=O)Nc1cccc(O[CH]N)c1 + [H], 4.187
- mercapto: NCOc1cccc(S)c1, N[CH]Oc1cccc(S)c1 + [H], 4.196

**Deprotonation enthalpy**

substituent: molecule, product, deprotonation enthalpy (eV)
- carboxy: CS(=O)(=O)CNC(=O)NCC(=O)O, CS(=O)(=O)C[N-]C(=O)NCC(=O)O, 14.169
- chloro: CS(=O)(=O)CNC(=O)NCCl, CS(=O)(=O)C[N-]C(=O)NCCl, 14.465
- hydroxymethyl: CS(=O)(=O)CNC(=O)NCCO, CS(=O)(=O)C[N-]C(=O)NCCO, 14.629
- ethynyl: C#CCNC(=O)NCS(C)(=O)=O, C#CCNC(=O)[N-]CS(C)(=O)=O, 14.723
- benzyl: CS(=O)(=O)CNC(=O)NCCc1ccccc1, CS(=O)(=O)C[N-]C(=O)NCCc1ccccc1, 14.775
- isopropyl: CC(C)CNC(=O)NCS(C)(=O)=O, CC(C)CNC(=O)[N-]CS(C)(=O)=O, 14.857
- methyl: CCNC(=O)NCS(C)(=O)=O, CCNC(=O)[N-]CS(C)(=O)=O, 14.882
- dimethylamino: CN(C)CNC(=O)NCS(C)(=O)=O, CN(C)CNC(=O)[N-]CS(C)(=O)=O, 14.888